**Reaction thermochemistry, calculated (gas phase, 298.15 K, machine-learned potential, ±0.8 kcal/mol)**

| reaction | type | reaction enthalpy (kcal/mol) |
| --- | --- | --- |
| CN(CO)C(=O)CC(F)(F)F ⇌ CN(C=O)C(=O)CC(F)(F)F + hydrogen ([H][H]) | loss of hydrogen from the alcohol | 9.5 |
| CN(CO)C(=O)CC(F)(F)F + chlorine (ClCl) ⇌ CN(CO)C(=O)C(Cl)C(F)(F)F + hydrogen chloride (Cl) | chlorination of a saturated carbon | -21.4 |
| CC(P(C)CN(C)C)C(Cl)(CCl)N1CCCCC1 + methane (C) ⇌ ethane (CC) + CN(C)CP(C)CC(Cl)(CCl)N1CCCCC1 | exchange of groups with methane | 1.7 |
| CC(P(C)CN(C)C)C(Cl)(CCl)N1CCCCC1 + methane (C) ⇌ CC(C(Cl)N1CCCCC1)P(C)CN(C)C + chloroethane (CCCl) | exchange of groups with methane | -1.5 |
| Nc1ccc(C(NOC(F)(F)F)C(=O)O)cc1 + chlorine (ClCl) ⇌ Nc1ccc(C(NOC(F)(F)F)C(=O)O)c(Cl)c1 + hydrogen chloride (Cl) | chlorination of the aromatic ring | -27.3 |
| Nc1ccc(C(NOC(F)(F)F)C(=O)O)cc1 + chlorine (ClCl) ⇌ Nc1ccc(C(NOC(F)(F)F)C(=O)O)cc1Cl + hydrogen chloride (Cl) | chlorination of the aromatic ring | -30.0 |
| O=C(O)C1CCN(C(=O)O)C(=O)C1 + methylamine (CN) ⇌ CNC(=O)N1CCC(C(=O)O)CC1=O + water (O) | condensation of the acid with methylamine | -6.9 |
| O=C(O)C1CCN(C(=O)O)C(=O)C1 + chlorine (ClCl) ⇌ O=C(O)C1CC(=O)N(C(=O)O)C(Cl)C1 + hydrogen chloride (Cl) | chlorination of a saturated carbon | -27.5 |
| CS(=O)(=O)c1cc(F)ccc1C#N + chlorine (ClCl) ⇌ CS(=O)(=O)c1c(C#N)ccc(F)c1Cl + hydrogen chloride (Cl) | chlorination of the aromatic ring | -18.5 |
| CS(=O)(=O)c1cc(F)ccc1C#N + chlorine (ClCl) ⇌ N#Cc1ccc(F)cc1S(=O)(=O)CCl + hydrogen chloride (Cl) | chlorination of a saturated carbon | -22.8 |
| CSc1cc(S(C)(=O)=O)cc(C#N)n1 + nitric acid (O[N+](=O)[O-]) ⇌ CSc1cc(S(C)(=O)=O)c([N+](=O)[O-])c(C#N)n1 + water (O) | nitration of the aromatic ring with nitric acid | -17.6 |
| CSc1cc(S(C)(=O)=O)cc(C#N)n1 + nitric acid (O[N+](=O)[O-]) ⇌ CSc1nc(C#N)cc(S(C)(=O)=O)c1[N+](=O)[O-] + water (O) | nitration of the aromatic ring with nitric acid | -18.2 |
| COCc1cc(NC(C)=O)no1 + chlorine (ClCl) ⇌ COC(Cl)c1cc(NC(C)=O)no1 + hydrogen chloride (Cl) | chlorination of a saturated carbon | -31.1 |
| COCc1cc(NC(C)=O)no1 + water (O) ⇌ acetic acid (CC(=O)O) + COCc1cc(N)no1 | hydrolysis of the C(=O)-N bond | 1.6 |
| CC1CCCCC2SCCCC12 + hydrogen peroxide (OO) ⇌ CC1CCCCC2C1CCCS2=O + water (O) | oxidation of the sulfur atom with hydrogen peroxide | -54.4 |
| CC1CCCCC2SCCCC12 + chlorine (ClCl) ⇌ CC1CCCC(Cl)C2SCCCC12 + hydrogen chloride (Cl) | chlorination of a saturated carbon | -28.1 |